Computed forces (±0.009 eV/Å), one bond to hydrogen stretched or pressed. Atoms in the order of the SMILES, hydrogens last

| molecule | bond | relaxed length (Å) | length (Å) | force on H, away from its neighbour (eV/Å) | energy above the relaxed shape (eV) |
| --- | --- | --- | --- | --- | --- |
| CC#C[C@H]1CC[C@@H](c2ccc(C#N)cc2)CC1 | C15–H30 | 1.082 | 1.299 | -4.166 | 0.554 |
| C=C/C=C(/O)COC | C8–H16 | 1.091 | 1.201 | -2.559 | 0.155 |